# Isomers (computed, isolated molecules, 298.15 K)

## C5H6N2O (±0.8 kJ/mol)

isomer: ΔH relative to the lowest isomer listed (kJ/mol)
O/N=C\c1ccc[nH]1: 0
O/N=C/c1ccc[nH]1: 5

## C8H13NO2 (±2 kJ/mol)

CC(=O)N1CCC(C=O)CC1: 0
CC(=O)[C@@H]1CCC[C@H](C=O)N1: 49
C=C[C@@H](CC(=O)O)N/C=C\C: 80
C=CCC/C(=N\CC=O)OC: 169

## C9H9Br (±0.8 kJ/mol)

CC#C[C@H]1C=C[C@H](Br)C=C1: 0
CC#C[C@H]1C=C[C@@H](Br)C=C1: 1

## C7H12F3N6O2P (±1.2 kJ/mol)

COC[P@@](C)[C@H](NN)C(=O)n1nnnc1C(F)(F)F: 0
COC[P@@](C)[C@@H](NN)C(=O)n1nnnc1C(F)(F)F: 3

## C4H8N2O (±1.4 kJ/mol)

N/C=C\CC(N)=O: 0
C/C=N/CC(N)=O: 6
CC(=O)N/C=C\N: 15
NC/C=C/C(N)=O: 26
C=NCNC(C)=O: 47
N/C=C\[C@@H](N)C=O: 97
NC/C=N/CC=O: 125
N/C=N\C[C@@H]1CO1: 166

## C10H15N5O (±3 kJ/mol)

CN(C(=O)[C@@H]1CCCCN1)c1ncncn1: 0
O=C(Nc1nccnn1)NC1CCCCC1: 1
O=C(c1nnn[nH]1)[C@@H]1CC[C@H]2NCCC[C@H]21: 131
c1ncc(CN2CN[C@@H]3COCC[C@@H]32)nn1: 231
O/N=C/[C@@H]1CC[C@H]2CNc3[nH]nnc3C[C@H]21: 257
CC(C)(C)OCc1c(C#N)nnnc1CN: 261